# Enthalpies of isomers (calculated, gas phase, 298.15 K, ±0.3 kcal/mol)

## C4H7N3OS

isomer,enthalpy above the lowest of these (kcal/mol)
CSNC(=O)NCC#N,0.0
NCc1nsnc1CO,6.1
N#CNC(=S)NCCO,11.5

## C12H18N2O

isomer,enthalpy above the lowest of these (kcal/mol)
CO/C(Cc1ccncc1)=N/CC(C)C,0.0
CO/C(Cc1ccncc1)=N\CC(C)C,4.3

## C8H12N4O5S2

isomer,enthalpy above the lowest of these (kcal/mol)
NS(=O)(=O)[C@@H]1OCCC[C@@H]1S(=O)(=O)c1ccnnn1,0.0
NS(=O)(=O)[C@@H]1OCCC[C@H]1S(=O)(=O)c1ccnnn1,1.2